Conformers (computed, gas phase, atoms numbered as in the SMILES, hydrogens last, ±0.004 eV)

O/N=C\[C@@H](Sc1nnco1)[C@H](O)c1ccncc1:

| conformer | shape | ΔE (eV) |
| --- | --- | --- |
| 1 | H19-O1-N2-C3 180°; N2-C3-C4-S5 80°; C3-C4-S5-C6 65°; C4-S5-C6-N7 17°; C3-C4-C11-O12 -41°; hydrogen bond O12-H···N7 1.82 Å | 0.000 |
| 2 | H19-O1-N2-C3 178°; N2-C3-C4-S5 86°; C3-C4-S5-C6 60°; C4-S5-C6-N7 2°; C3-C4-C11-O12 176° | 0.055 |
| 3 | H19-O1-N2-C3 179°; N2-C3-C4-S5 90°; C3-C4-S5-C6 61°; C4-S5-C6-N7 3°; C3-C4-C11-O12 170° | 0.091 |
| 4 | H19-O1-N2-C3 -177°; N2-C3-C4-S5 156°; C3-C4-S5-C6 -149°; C4-S5-C6-N7 58°; C3-C4-C11-O12 -60° | 0.097 |

O/N=C/[C@@H](c1ccc2c(c1)CCCC2)C1CCCC1:

| conformer | shape | ΔE (eV) |
| --- | --- | --- |
| 1 | H20-O1-N2-C3 180°; N2-C3-C4-C5 121°; C3-C4-C5-C6 -120°; C3-C4-C15-C16 178° | 0.000 |
| 2 | H20-O1-N2-C3 179°; N2-C3-C4-C5 119°; C3-C4-C5-C6 70°; C3-C4-C15-C16 178° | 0.000 |
| 3 | H20-O1-N2-C3 178°; N2-C3-C4-C5 -112°; C3-C4-C5-C6 58°; C3-C4-C15-C16 -178° | 0.002 |
| 4 | H20-O1-N2-C3 179°; N2-C3-C4-C5 119°; C3-C4-C5-C6 -108°; C3-C4-C15-C16 61° | 0.003 |
| 5 | H20-O1-N2-C3 179°; N2-C3-C4-C5 121°; C3-C4-C5-C6 43°; C3-C4-C15-C16 174° | 0.064 |

O/N=C/[C@@H](c1cnnnc1)c1cccnn1:

| conformer | shape | ΔE (eV) |
| --- | --- | --- |
| 1 | H17-O1-N2-C3 180°; N2-C3-C4-C5 114°; C3-C4-C5-C6 -110°; C3-C4-C11-C12 130° | 0.000 |
| 2 | H17-O1-N2-C3 178°; N2-C3-C4-C5 11°; C3-C4-C5-C6 68°; C3-C4-C11-C12 150° | 0.035 |
| 3 | H17-O1-N2-C3 -177°; N2-C3-C4-C5 -5°; C3-C4-C5-C6 -122°; C3-C4-C11-C12 -42° | 0.039 |
| 4 | H17-O1-N2-C3 -178°; N2-C3-C4-C5 114°; C3-C4-C5-C6 169°; C3-C4-C11-C12 -64° | 0.066 |